# Geometry and vibrations of C[C@@H](c1cc(F)c(C(=O)CF)c(/C=N/O)c1)[C@@H]1CSN[C@@H]1NO, C14H17F2N3O3S, computed (gas phase, Å, at the energy minimum)

40
C[C@@H](c1cc(F)c(C(=O)CF)c(/C=N/O)c1)[C@@H]1CSN[C@@H]1NO
C 0.89 -2.11 1.72
C 1.01 -0.66 1.26
C 0.59 -0.50 -0.18
C 1.49 0.03 -1.11
C 1.07 0.19 -2.42
F 1.96 0.67 -3.31
C -0.20 -0.15 -2.86
C -0.56 0.05 -4.30
O -1.15 -0.79 -4.94
C -0.19 1.36 -4.97
F -0.08 2.39 -4.05
C -1.09 -0.70 -1.93
C -2.46 -1.06 -2.32
N -3.24 -1.58 -1.46
O -4.49 -1.83 -2.02
C -0.68 -0.85 -0.60
C 0.19 0.28 2.16
C 0.21 1.74 1.68
S 0.07 2.76 3.19
N -0.01 1.42 4.29
C 0.61 0.26 3.64
N 2.04 0.16 3.83
O 2.75 1.21 3.17
H -0.15 -2.44 1.73
H 1.43 -2.77 1.04
H 1.30 -2.23 2.72
H 2.06 -0.36 1.35
H 2.50 0.30 -0.84
H -0.97 1.60 -5.68
H 0.76 1.25 -5.48
H -2.81 -0.89 -3.33
H -4.97 -2.25 -1.30
H -1.40 -1.26 0.10
H -0.85 -0.06 2.15
H -0.61 1.94 1.00
H 1.16 1.98 1.20
H -0.98 1.22 4.47
H 0.21 -0.63 4.14
H 2.24 0.27 4.82
H 2.35 2.04 3.45

Vibrational wavenumbers, cm⁻¹: 14, 24, 31, 42, 65, 73, 90, 110, 120, 130, 140, 157, 165, 175, 200, 222, 224, 237, 258, 262, 294, 317, 337, 352, 374, 402, 414, 442, 456, 470, 518, 531, 547, 557, 588, 599, 615, 639, 676, 689, 693, 731, 752, 774, 792, 809, 860, 891, 917, 920, 937, 958, 960, 978, 991, 1004, 1012, 1030, 1050, 1059, 1082, 1085, 1105, 1111, 1133, 1160, 1174, 1202, 1239, 1247, 1260, 1286, 1291, 1304, 1306, 1324, 1330, 1338, 1344, 1366, 1385, 1390, 1410, 1423, 1428, 1448, 1469, 1486, 1491, 1499, 1503, 1511, 1516, 1612, 1651, 1679, 1751, 3022, 3036, 3065, 3073, 3076, 3077, 3113, 3131, 3136, 3139, 3178, 3201, 3201, 3480, 3488, 3646, 3842
Zero-point energy: 194.3 kcal/mol
Entropy at 298.15 K (vibrations below 60 cm^-1 counted as 60): 663.1 J/(mol K)
Rotational constants (GHz): 0.356, 0.130, 0.115